Bond dissociation enthalpies, calculated (isolated molecules, 298.15 K, machine-learned potential, ±0.02 eV)

**CN(C)CC(=O)N(C)CC#N**

bond: radicals formed | bond dissociation enthalpy (eV)
C-N: C[N]C + [CH2]C(=O)N(C)CC#N | 3.321
C-C: [CH2]N(C)C + CN([C]=O)CC#N | 3.414
C-N: [CH3] + C[N]CC(=O)N(C)CC#N | 3.461
C-N: C[N]C(=O)CN(C)C + [CH2]C#N | 3.522
C-H: CN(C)[CH]C(=O)N(C)CC#N + [H] | 3.616
C-H: CN(C)CC(=O)N(C)[CH]C#N + [H] | 3.662
C-N: CN(C)C[C]=O + C[N]CC#N | 3.923
C-N: CN(C)CC(=O)[N]CC#N + [CH3] | 3.990
C-H: [CH2]N(C)CC(=O)N(C)CC#N + [H] | 4.052
C-H: [CH2]N(CC#N)C(=O)CN(C)C + [H] | 4.106
C-C: [CH2]N(C)C(=O)CN(C)C + [C]#N | 4.799

**CCCCCCCC(F)(F)F**

C-C: [CH2]C + [CH2]CCCCC(F)(F)F | 3.816
C-C: [CH2]CC + [CH2]CCCC(F)(F)F | 3.832
C-C: [CH2]CCC + [CH2]CCC(F)(F)F | 3.845
C-C: [CH3] + [CH2]CCCCCC(F)(F)F | 3.856
C-C: [CH2]CCCC + [CH2]CC(F)(F)F | 3.883
C-C: [CH2]CCCCC + [CH2]C(F)(F)F | 4.016
C-H: CC[CH]CCCCC(F)(F)F + [H] | 4.270
C-H: CCC[CH]CCCC(F)(F)F + [H] | 4.272
C-H: C[CH]CCCCCC(F)(F)F + [H] | 4.275
C-H: CCCC[CH]CCC(F)(F)F + [H] | 4.292
C-H: CCCCC[CH]CC(F)(F)F + [H] | 4.304
C-H: [CH2]CCCCCCC(F)(F)F + [H] | 4.379
C-C: [CH2]CCCCCC + F[C](F)F | 4.403
C-H: CCCCCC[CH]C(F)(F)F + [H] | 4.411
C-F: CCCCCCC[C](F)F + [F] | 5.549

**CCCOCC=O**

C-O: CCC[O] + [CH2]C=O | 3.330
C-C: [CH2]OCCC + [CH]=O | 3.398
C-H: CCCO[CH]C=O + [H] | 3.583
C-O: [CH2]CC + [O]CC=O | 3.751
C-C: [CH2]C + [CH2]OCC=O | 3.765
C-H: CCCOC[C]=O + [H] | 3.851
C-C: [CH3] + [CH2]COCC=O | 3.929
C-H: CC[CH]OCC=O + [H] | 4.159
C-H: C[CH]COCC=O + [H] | 4.335
C-H: [CH2]CCOCC=O + [H] | 4.412

**O=CN1CCC(CO)CC1**

C-C: O=CN1CC[CH]CC1 + [CH2]O | 3.744
C-H: O=CN1[CH]CC(CO)CC1 + [H] | 4.057
C-H: O=[C]N1CCC(CO)CC1 + [H] | 4.087
C-O: [CH2]C1CCN(C=O)CC1 + [OH] | 4.109
C-H: O=CN1CCC([CH]O)CC1 + [H] | 4.131
C-N: [CH]=O + OCC1CC[N]CC1 | 4.133
C-H: O=CN1CC[C](CO)CC1 + [H] | 4.256
C-H: O=CN1C[CH]C(CO)CC1 + [H] | 4.366
O-H: [O]CC1CCN(C=O)CC1 + [H] | 4.551

**CS(=O)C=CC(=O)OCc1ccc(C#N)cc1**

C-S: [CH3] + N#Cc1ccc(COC(=O)C=C[S]=O)cc1 | 2.208
C-S: C[S]=O + [CH]=CC(=O)OCc1ccc(C#N)cc1 | 2.834
C-O: CS(=O)C=CC([O])=O + [CH2]c1ccc(C#N)cc1 | 3.318
C-H: CS(=O)C=CC(=O)O[CH]c1ccc(C#N)cc1 + [H] | 3.687
C-O: CS(=O)C=C[C]=O + N#Cc1ccc(C[O])cc1 | 4.215
C-C: [CH2]OC(=O)C=CS(C)=O + N#Cc1cc[c]cc1 | 4.420
C-H: [CH2]S(=O)C=CC(=O)OCc1ccc(C#N)cc1 + [H] | 4.441
C-C: [CH]=CS(C)=O + N#Cc1ccc(CO[C]=O)cc1 | 4.542
C-H: CS(=O)[C]=CC(=O)OCc1ccc(C#N)cc1 + [H] | 4.835
C-H: CS(=O)C=[C]C(=O)OCc1ccc(C#N)cc1 + [H] | 4.851
C-H: CS(=O)C=CC(=O)OCc1[c]cc(C#N)cc1 + [H] | 4.926
C-H: CS(=O)C=CC(=O)OCc1c[c]c(C#N)cc1 + [H] | 4.969
C-C: CS(=O)C=CC(=O)OCc1cc[c]cc1 + [C]#N | 5.790

**CN(C)C1CCCC1CN**

C-N: C[N]C + NCC1[CH]CCC1 | 3.323
C-N: [CH3] + C[N]C1CCCC1CN | 3.352
C-C: CN(C)C1[CH]CCC1 + [CH2]N | 3.462
C-N: [CH2]C1CCCC1N(C)C + [NH2] | 3.719
C-H: CN(C)[C]1CCCC1CN + [H] | 3.899
C-H: CN(C)C1CCCC1[CH]N + [H] | 3.975
C-H: [CH2]N(C)C1CCCC1CN + [H] | 3.978
C-H: CN(C)C1CCC[C]1CN + [H] | 4.163
C-H: CN(C)C1C[CH]CC1CN + [H] | 4.179
C-H: CN(C)C1CC[CH]C1CN + [H] | 4.212
C-H: CN(C)C1[CH]CCC1CN + [H] | 4.253
N-H: CN(C)C1CCCC1C[NH] + [H] | 4.310

**COc1ccc(N)[nH]1**

C-O: [CH3] + Nc1ccc([O])[nH]1 | 1.773
N-H: COC1=CC=C(N)[N]1 + [H] | 2.953
N-H: COc1ccc([NH])[nH]1 + [H] | 3.258
C-H: [CH2]Oc1ccc(N)[nH]1 + [H] | 4.254
C-O: C[O] + Nc1cc[c][nH]1 | 4.613
C-N: COc1cc[c][nH]1 + [NH2] | 4.703
C-H: COc1c[c]c(N)[nH]1 + [H] | 5.169
C-H: COc1[c]cc(N)[nH]1 + [H] | 5.191

**CCc1c[nH]c(C)n1**

C-C: [CH3] + [CH2]c1c[nH]c(C)n1 | 3.400
C-H: C[CH]c1c[nH]c(C)n1 + [H] | 3.823
C-H: [CH2]c1nc(CC)c[nH]1 + [H] | 3.879
N-H: CCC1=C[N]C(C)=N1 + [H] | 3.947
C-H: [CH2]Cc1c[nH]c(C)n1 + [H] | 4.419
C-C: [CH2]C + Cc1n[c]c[nH]1 | 4.702
C-C: CCc1c[nH][c]n1 + [CH3] | 4.746
C-H: CCc1[c][nH]c(C)n1 + [H] | 5.204